**Computed bond dissociation enthalpies (gas phase, 298.15 K, some bonds left out, ±0.6 kcal/mol)**

CC(=O)OC1CCCCC1:

bond  radicals formed            bond dissociation enthalpy (kcal/mol)
C-O   CC([O])=O + [CH]1CCCCC1    91.1
C-C   [CH3] + O=[C]OC1CCCCC1     93.6
C-H   [CH2]C(=O)OC1CCCCC1 + [H]  98.5
C-H   CC(=O)OC1C[CH]CCC1 + [H]   99.1
C-H   CC(=O)OC1CC[CH]CC1 + [H]   99.3
C-H   CC(=O)O[C]1CCCCC1 + [H]    99.6
C-H   CC(=O)OC1[CH]CCCC1 + [H]   100.2
C-O   C[C]=O + [O]C1CCCCC1       100.7

CC(C)(C)C1CCC(Br)CC1:

bond  radicals formed                 bond dissociation enthalpy (kcal/mol)
C-Br  CC(C)(C)C1CC[CH]CC1 + [Br]      72.6
C-C   C[C](C)C + BrC1CC[CH]CC1        83.5
C-C   [CH3] + C[C](C)C1CCC(Br)CC1     85.6
C-H   CC(C)(C)[C]1CCC(Br)CC1 + [H]    97.5
C-H   CC(C)(C)C1CC[C](Br)CC1 + [H]    97.6
C-H   CC(C)(C)C1[CH]CC(Br)CC1 + [H]   98.4
C-H   [CH2]C(C)(C)C1CCC(Br)CC1 + [H]  101.6

CC(C)(C)C1CCC(C#N)CC1:

bond  radicals formed                  bond dissociation enthalpy (kcal/mol)
C-C   C[C](C)C + N#CC1CC[CH]CC1        83.5
C-C   [CH3] + C[C](C)C1CCC(C#N)CC1     85.7
C-H   CC(C)(C)C1CC[C](C#N)CC1 + [H]    90.8
C-H   CC(C)(C)[C]1CCC(C#N)CC1 + [H]    97.5
C-H   CC(C)(C)C1[CH]CC(C#N)CC1 + [H]   98.7
C-H   CC(C)(C)C1C[CH]C(C#N)CC1 + [H]   100.3
C-H   [CH2]C(C)(C)C1CCC(C#N)CC1 + [H]  101.6
C-C   CC(C)(C)C1CC[CH]CC1 + [C]#N      121.0

CC(C)(C)C1CCC(C(=O)O)CC1:

bond  radicals formed                     bond dissociation enthalpy (kcal/mol)
C-C   C[C](C)C + O=C(O)C1CC[CH]CC1        83.4
C-C   [CH3] + C[C](C)C1CCC(C(=O)O)CC1     85.6
C-H   CC(C)(C)C1CC[C](C(=O)O)CC1 + [H]    90.8
C-C   CC(C)(C)C1CC[CH]CC1 + O=[C]O        92.2
C-H   CC(C)(C)[C]1CCC(C(=O)O)CC1 + [H]    97.6
C-H   CC(C)(C)C1[CH]CC(C(=O)O)CC1 + [H]   98.5
C-H   CC(C)(C)C1C[CH]C(C(=O)O)CC1 + [H]   99.5
C-H   [CH2]C(C)(C)C1CCC(C(=O)O)CC1 + [H]  101.6
C-O   CC(C)(C)C1CCC([C]=O)CC1 + [OH]      109.1
O-H   CC(C)(C)C1CCC(C([O])=O)CC1 + [H]    109.2

CC(C)(C)C1CCC(C(F)(F)F)CC1:

bond  radicals formed                       bond dissociation enthalpy (kcal/mol)
C-C   C[C](C)C + FC(F)(F)C1CC[CH]CC1        83.5
C-C   [CH3] + C[C](C)C1CCC(C(F)(F)F)CC1     85.6
C-H   CC(C)(C)[C]1CCC(C(F)(F)F)CC1 + [H]    97.6
C-H   CC(C)(C)C1[CH]CC(C(F)(F)F)CC1 + [H]   98.6
C-H   CC(C)(C)C1CC[C](C(F)(F)F)CC1 + [H]    99.7
C-H   CC(C)(C)C1C[CH]C(C(F)(F)F)CC1 + [H]   99.9
C-C   CC(C)(C)C1CC[CH]CC1 + F[C](F)F        101.4
C-H   [CH2]C(C)(C)C1CCC(C(F)(F)F)CC1 + [H]  101.6
C-F   CC(C)(C)C1CCC([C](F)F)CC1 + [F]       127.9

CC(C)(C)C1CCC(C(N)=O)CC1:

bond  radicals formed                     bond dissociation enthalpy (kcal/mol)
C-C   C[C](C)C + NC(=O)C1CC[CH]CC1        83.4
C-C   [CH3] + C[C](C)C1CCC(C(N)=O)CC1     85.5
C-C   CC(C)(C)C1CC[CH]CC1 + N[C]=O        86.5
C-H   CC(C)(C)C1CC[C](C(N)=O)CC1 + [H]    92.6
C-H   CC(C)(C)[C]1CCC(C(N)=O)CC1 + [H]    97.4
C-N   CC(C)(C)C1CCC([C]=O)CC1 + [NH2]     98.2
C-H   CC(C)(C)C1[CH]CC(C(N)=O)CC1 + [H]   98.2
C-H   CC(C)(C)C1C[CH]C(C(N)=O)CC1 + [H]   99.2
C-H   [CH2]C(C)(C)C1CCC(C(N)=O)CC1 + [H]  101.9
N-H   CC(C)(C)C1CCC(C([NH])=O)CC1 + [H]   111.6

CC(C)(C)C1CCC(C2CC2)CC1:

bond  radicals formed                    bond dissociation enthalpy (kcal/mol)
C-C   C[C](C)C + [CH]1CCC(C2CC2)CC1      83.2
C-C   [CH3] + C[C](C)C1CCC(C2CC2)CC1     85.5
C-H   CC(C)(C)C1CC[C](C2CC2)CC1 + [H]    96.4
C-H   CC(C)(C)[C]1CCC(C2CC2)CC1 + [H]    97.5
C-H   CC(C)(C)C1[CH]CC(C2CC2)CC1 + [H]   98.3
C-C   CC(C)(C)C1CC[CH]CC1 + [CH]1CC1     98.5
C-H   CC(C)(C)C1C[CH]C(C2CC2)CC1 + [H]   99.2
C-H   [CH2]C(C)(C)C1CCC(C2CC2)CC1 + [H]  101.6
C-H   CC(C)(C)C1CCC([C]2CC2)CC1 + [H]    106.4
C-H   CC(C)(C)C1CCC(C2[CH]C2)CC1 + [H]   108.7